Geometry and vibrations, computed (gas phase, Å, at the energy minimum):

**CCC[C@@H](N)CS(C)(=O)=O, C6H15NO2S**

Vibrational wavenumbers, cm⁻¹: 36, 59, 66, 116, 159, 196, 207, 247, 257, 263, 314, 337, 358, 413, 448, 479, 508, 551, 732, 758, 778, 852, 870, 901, 931, 964, 981, 998, 1032, 1071, 1082, 1124, 1158, 1181, 1196, 1256, 1273, 1293, 1314, 1337, 1353, 1365, 1379, 1415, 1419, 1431, 1445, 1463, 1464, 1489, 1500, 1508, 1517, 1664, 2979, 3018, 3033, 3037, 3055, 3061, 3065, 3076, 3110, 3119, 3136, 3167, 3177, 3495, 3582
Zero-point energy: 5.928 eV
Entropy at 298.15 K (vibrations below 60 cm^-1 counted as 60): 459.5 J/(mol K)
Rotational constants (GHz): 2.049, 0.576, 0.508

25
CCC[C@@H](N)CS(C)(=O)=O C6H15NO2S
C 0.6963 0.1054 1.4614
H -1.0270 -2.2245 -3.1384
N 2.2020 -0.5125 -0.3433
H 0.3296 1.3144 3.9301
H -1.1599 -0.3726 -0.3737
H -1.4092 1.5686 3.8053
H -2.3672 -1.1148 -2.6849
H 0.0196 -1.6667 -0.7508
H 1.6140 0.4463 1.9498
H -0.7548 -0.0676 3.8250
C 0.9347 0.1494 -0.0437
O 1.0293 -0.3471 -3.0977
H -0.3132 1.9940 1.6010
H 0.5556 -0.9348 1.7679
C -0.1764 -0.5945 -0.7849
C -1.4157 -1.2124 -3.2000
H 2.9562 -0.0348 0.1327
H 2.3918 -0.4630 -1.3372
H -1.4002 0.6290 1.5045
C -0.4605 0.9680 1.9459
H 0.9110 1.2003 -0.3616
C -0.5840 0.9465 3.4629
S -0.2485 -0.0949 -2.4882
O -0.8058 1.2258 -2.5430
H -1.5177 -0.9075 -4.2391

**CC(C)(C)c1ncc(Sc2ccc3ccccc3c2)o1, C17H17NOS**

Vibrational wavenumbers, cm⁻¹: 16, 19, 25, 55, 90, 114, 145, 178, 184, 217, 251, 264, 273, 277, 290, 320, 340, 354, 378, 395, 411, 446, 476, 488, 513, 519, 541, 609, 615, 637, 649, 661, 752, 772, 774, 782, 823, 848, 863, 866, 873, 895, 954, 958, 958, 967, 968, 972, 979, 983, 996, 1038, 1054, 1056, 1089, 1127, 1151, 1155, 1159, 1176, 1196, 1217, 1249, 1266, 1267, 1277, 1289, 1357, 1375, 1392, 1400, 1407, 1417, 1432, 1467, 1484, 1491, 1494, 1495, 1506, 1510, 1521, 1543, 1570, 1606, 1618, 1635, 1672, 3033, 3037, 3044, 3111, 3114, 3120, 3123, 3127, 3134, 3173, 3174, 3177, 3178, 3191, 3193, 3206, 3275
Zero-point energy: 8.140 eV
Entropy at 298.15 K (vibrations below 60 cm^-1 counted as 60): 567.8 J/(mol K)
Rotational constants (GHz): 0.546, 0.179, 0.149

37
CC(C)(C)c1ncc(Sc2ccc3ccccc3c2)o1 C17H17NOS
H -0.5796 0.8365 0.4998
C -1.5633 0.4265 0.6886
H -5.9715 0.2066 -0.6176
C 1.7242 0.7305 2.4940
H 2.8331 -2.7490 -0.1897
H 4.3896 1.2523 -0.5819
C -3.9258 0.2560 0.0627
H -1.4430 2.0460 -1.4588
H 5.2086 -0.1158 -1.3541
C 4.6300 0.1955 -0.4845
C -3.0743 -0.9488 1.9857
C 2.5668 -0.2165 0.7924
H -5.5816 1.7151 -2.5271
H 3.0740 -0.7799 -2.5316
H 4.3188 -2.4503 -1.1013
C -3.4768 1.9733 -2.1058
H 1.6164 1.4355 3.2982
N 2.7881 0.7684 1.6059
C -2.4326 1.6460 -1.2794
H 4.3154 -2.2923 0.6587
O 1.4442 -0.9223 1.0709
C 3.3646 -0.6498 -0.3977
C -4.9854 0.6107 -0.8058
H 5.2432 0.0732 0.4064
H -3.2272 -1.6199 2.8206
H -3.3155 2.6350 -2.9450
H 2.2548 0.5976 -1.7877
C -1.7808 -0.4206 1.7440
C 0.9033 -0.2970 2.1732
H -5.1039 -1.0144 1.3532
H 1.5915 -1.0329 -1.6012
C -2.6296 0.7791 -0.1760
C 3.7268 -2.1298 -0.2441
C 2.5123 -0.4536 -1.6562
C -4.1168 -0.6124 1.1668
S -0.5307 -0.9293 2.8923
C -4.7672 1.4506 -1.8678